Isomers (computed, isolated molecules, 298.15 K)

C9H9F3N2O3 (±0.7 kcal/mol):

isomer	ΔH relative to the lowest isomer listed (kcal/mol)
N[C@](O)(CC(F)(F)F)c1ccc([N+](=O)[O-])cc1	66.9
CC(=O)c1cc([C@H](O)C(F)(F)F)c(NO)cn1	51.7
Nc1ccc([C@H](NOC(F)(F)F)C(=O)O)cc1	31.0
NC(=O)c1nc(CCO)ccc1OC(F)(F)F	6.8
Nc1ccc(N[C@H](OC(F)(F)F)C(=O)O)cc1	3.4
NC(=O)c1cc(OC(F)(F)F)cc([C@H](N)O)c1	0.0

C7H10O4 (±0.2 kcal/mol):

isomer	ΔH relative to the lowest isomer listed (kcal/mol)
COC(=O)/C=C/[C@H](C=O)OC	0.3
COC(=O)/C=C\[C@H](C=O)OC	0.0

C5H11NSi (±0.3 kcal/mol):

isomer	ΔH relative to the lowest isomer listed (kcal/mol)
N/C=C\[C@H]1C[C@@H]1[SiH3]	20.6
C#CC[SiH2]N(C)C	18.9
N/C(=C\[SiH3])C1CC1	17.9
CC/C=C/C=N/[SiH3]	0.0

C11H11NS (±0.2 kcal/mol):

isomer	ΔH relative to the lowest isomer listed (kcal/mol)
CS/C=C\c1cccc(CC#N)c1	0.4
CS/C=C/c1cccc(CC#N)c1	0.0